Computed isomers (gas phase, 298.15 K):

**C3H5FO (±1 kJ/mol)**

{"isomer": "FC[C@@H]1CO1", "enthalpy_above_the_lowest_of_these_kj_per_mol": 193}
{"isomer": "CO/C=C/F", "enthalpy_above_the_lowest_of_these_kj_per_mol": 190}
{"isomer": "O[C@@H]1C[C@H]1F", "enthalpy_above_the_lowest_of_these_kj_per_mol": 181}
{"isomer": "C=COCF", "enthalpy_above_the_lowest_of_these_kj_per_mol": 146}
{"isomer": "F[C@@H]1CCO1", "enthalpy_above_the_lowest_of_these_kj_per_mol": 146}
{"isomer": "OC/C=C/F", "enthalpy_above_the_lowest_of_these_kj_per_mol": 145}
{"isomer": "C=C(O)CF", "enthalpy_above_the_lowest_of_these_kj_per_mol": 121}
{"isomer": "C/C(O)=C/F", "enthalpy_above_the_lowest_of_these_kj_per_mol": 111}
{"isomer": "C=C[C@@H](O)F", "enthalpy_above_the_lowest_of_these_kj_per_mol": 106}
{"isomer": "C[C@@H](F)C=O", "enthalpy_above_the_lowest_of_these_kj_per_mol": 87}
{"isomer": "CC(=O)CF", "enthalpy_above_the_lowest_of_these_kj_per_mol": 73}
{"isomer": "CCC(=O)F", "enthalpy_above_the_lowest_of_these_kj_per_mol": 0}

**C7H12O (±0.8 kJ/mol)**

{"isomer": "C1C[C@@H]2CC[C@H]2CO1", "enthalpy_above_the_lowest_of_these_kj_per_mol": 32}
{"isomer": "C1C[C@@H]2CC[C@@H]2CO1", "enthalpy_above_the_lowest_of_these_kj_per_mol": 0}

**C8H9NO4S (±3 kJ/mol)**

{"isomer": "COC(=O)c1cncc(S(C)(=O)=O)c1", "enthalpy_above_the_lowest_of_these_kj_per_mol": 7}
{"isomer": "CC(=O)Oc1cncc(S(C)(=O)=O)c1", "enthalpy_above_the_lowest_of_these_kj_per_mol": 6}
{"isomer": "CC(=O)Oc1ccncc1S(C)(=O)=O", "enthalpy_above_the_lowest_of_these_kj_per_mol": 0}